Reaction thermochemistry, computed (gas phase, 298.15 K, machine-learned potential, ±0.7 kcal/mol)

| reaction | type | reaction enthalpy (kcal/mol) |
| --- | --- | --- |
| c1ccc(C2CCN2)cc1 + O[N+](=O)[O-] -> O=[N+]([O-])c1ccccc1C1CCN1 + O | nitration of the aromatic ring with nitric acid | -29.5 |
| C=CC(C=O)CO + C#N -> C=CC(CO)C(O)C#N | addition of hydrogen cyanide to the carbonyl group | -12.9 |
| CC(=O)C(=O)CC(=O)O + C -> CC(C)=O + O=CCC(=O)O | exchange of groups with methane | 5.7 |
| CC(=O)Cc1ccc(-c2ccc(N)cc2)[nH]1 + O -> CC(O)(O)Cc1ccc(-c2ccc(N)cc2)[nH]1 | hydration of the carbonyl group | -8.2 |
| C#CC(Br)(Oc1nn[nH]n1)[Si](C)(C)c1nnno1 + N -> C#CC(N)(Oc1nn[nH]n1)[Si](C)(C)c1nnno1 + Br | exchange of bromine for amino | -3.5 |
| CC(C)(C)CCN=O + ClCl -> CC(C)(CCl)CCN=O + Cl | chlorination of a saturated carbon | -28.5 |